Relaxed molecules: calculated positions (Å); atoms in the order of the SMILES, hydrogens last

C=C(C)C/C(O)=C\Br

atom x y z
C1 0.189 -0.922 -2.001
C2 -0.148 -0.049 -1.047
C3 -1.545 0.463 -0.868
C4 0.866 0.437 -0.044
C5 0.612 -0.181 1.300
O6 0.519 -1.543 1.311
C7 0.493 0.452 2.468
Br8 0.660 2.316 2.655
H9 -0.541 -1.291 -2.708
H10 1.210 -1.264 -2.111
H11 -1.905 0.247 0.139
H12 -2.227 0.020 -1.589
H13 -1.566 1.547 -0.985
H14 1.871 0.156 -0.366
H15 0.828 1.522 0.047
H16 0.362 -1.835 0.406
H17 0.317 -0.075 3.391

Bonds of each atom but hydrogen, with their lengths:
C1: C2 1.336, H9 1.081, H10 1.082
C2: C1 1.336, C3 1.499, C4 1.507
C3: C2 1.499, H11 1.091, H12 1.087, H13 1.090
C4: C2 1.507, C5 1.501, H14 1.092, H15 1.089
C5: C4 1.501, O6 1.365, C7 1.334
O6: C5 1.365, H16 0.964
C7: C5 1.334, Br8 1.881, H17 1.077
Br8: C7 1.881

Double bonds: C1=C2, C5=C7

C5=C7 E: O6 and Br8 on opposite sides

Fc1nccc(OC(F)(F)F)n1

atom x y z
F1 2.601 -0.034 1.673
C2 1.480 -0.479 1.146
N3 1.148 -1.708 1.453
C4 0.000 -2.126 0.898
C5 -0.768 -1.332 0.073
C6 -0.268 -0.054 -0.149
O7 -1.009 0.749 -0.962
C8 -0.592 2.027 -1.234
F9 -1.506 2.541 -2.036
F10 -0.519 2.771 -0.144
F11 0.574 2.051 -1.852
N12 0.851 0.394 0.375
H13 -0.301 -3.137 1.134
H14 -1.691 -1.663 -0.374

Bonds of each atom but hydrogen, with their lengths:
F1: C2 1.316
C2: F1 1.316, N3 1.310, N12 1.324
N3: C2 1.310, C4 1.342
C4: N3 1.342, C5 1.379, H13 1.081
C5: C4 1.379, C6 1.390, H14 1.078
C6: C5 1.390, O7 1.362, N12 1.314
O7: C6 1.362, C8 1.372
C8: O7 1.372, F9 1.320, F10 1.322, F11 1.320
F9: C8 1.320
F10: C8 1.322
F11: C8 1.320
N12: C2 1.324, C6 1.314

Aromatic bonds: C2:N3, C2:N12, N3:C4, C4:C5, C5:C6, C6:N12

C=CO[C@@H](/C=C/c1ccncc1)SC

atom x y z
C1 4.398 -0.808 -0.638
C2 3.227 -1.287 -1.052
O3 1.976 -0.930 -0.649
C4 1.859 0.127 0.272
C5 0.469 0.668 0.222
C6 -0.527 0.140 -0.494
C7 -1.901 0.653 -0.516
C8 -2.774 0.248 -1.526
C9 -4.070 0.744 -1.552
N10 -4.557 1.600 -0.651
C11 -3.720 1.979 0.321
C12 -2.410 1.541 0.434
S13 2.278 -0.360 1.980
C14 1.016 -1.619 2.239
H15 5.291 -1.204 -1.093
H16 4.506 -0.068 0.137
H17 3.156 -2.059 -1.805
H18 2.579 0.917 0.037
H19 0.311 1.536 0.850
H20 -0.319 -0.712 -1.129
H21 -2.443 -0.444 -2.289
H22 -4.753 0.438 -2.334
H23 -4.125 2.666 1.053
H24 -1.806 1.880 1.264
H25 1.237 -2.078 3.199
H26 1.080 -2.376 1.460
H27 0.020 -1.188 2.263

Bonds of each atom but hydrogen, with their lengths:
C1: C2 1.331, H15 1.078, H16 1.077
C2: C1 1.331, O3 1.362, H17 1.081
O3: C2 1.362, C4 1.407
C4: O3 1.407, C5 1.492, S13 1.825, H18 1.094
C5: C4 1.492, C6 1.335, H19 1.083
C6: C5 1.335, C7 1.467, H20 1.083
C7: C6 1.467, C8 1.395, C12 1.396
C8: C7 1.395, C9 1.388, H21 1.082
C9: C8 1.388, N10 1.335, H22 1.082
N10: C9 1.335, C11 1.338
C11: N10 1.338, C12 1.386, H23 1.083
C12: C7 1.396, C11 1.386, H24 1.081
S13: C4 1.825, C14 1.801
C14: S13 1.801, H25 1.087, H26 1.088, H27 1.086

Double bonds: C1=C2, C5=C6
Aromatic bonds: C7:C8, C7:C12, C8:C9, C9:N10, N10:C11, C11:C12

C4 [C@@H]: H18, C5, S13 clockwise seen from O3
C5=C6 E: C4 and C7 on opposite sides

COC([SiH3])(Cc1ccc(Cl)cc1)OC

atom x y z
C1 -2.015 1.077 1.873
O2 -1.565 0.206 0.849
C3 -0.897 0.852 -0.217
Si4 0.519 2.039 0.313
C5 -0.388 -0.287 -1.109
C6 0.803 -1.004 -0.533
C7 0.669 -1.854 0.568
C8 1.772 -2.489 1.119
C9 3.028 -2.275 0.564
Cl10 4.409 -3.065 1.247
C11 3.190 -1.444 -0.533
C12 2.074 -0.815 -1.075
O13 -1.775 1.717 -0.918
C14 -2.890 1.085 -1.536
H15 -1.175 1.517 2.416
H16 -2.638 1.875 1.467
H17 -2.597 0.471 2.560
H18 1.361 2.279 -0.873
H19 -0.058 3.314 0.775
H20 1.331 1.440 1.390
H21 -0.126 0.141 -2.078
H22 -1.210 -0.990 -1.256
H23 -0.309 -2.007 1.000
H24 1.666 -3.145 1.971
H25 4.173 -1.295 -0.956
H26 2.198 -0.168 -1.933
H27 -3.403 0.425 -0.837
H28 -2.590 0.517 -2.418
H29 -3.560 1.884 -1.840

Bonds of each atom but hydrogen, with their lengths:
C1: O2 1.418, H15 1.093, H16 1.091, H17 1.085
O2: C1 1.418, C3 1.414
C3: O2 1.414, Si4 1.922, C5 1.534, O13 1.418
Si4: C3 1.922, H18 1.474, H19 1.474, H20 1.476
C5: C3 1.534, C6 1.505, H21 1.091, H22 1.092
C6: C5 1.505, C7 1.397, C12 1.395
C7: C6 1.397, C8 1.387, H23 1.080
C8: C7 1.387, C9 1.390, H24 1.080
C9: C8 1.390, Cl10 1.731, C11 1.386
Cl10: C9 1.731
C11: C9 1.386, C12 1.391, H25 1.080
C12: C6 1.395, C11 1.391, H26 1.082
O13: C3 1.418, C14 1.423
C14: O13 1.423, H27 1.090, H28 1.091, H29 1.086

Aromatic bonds: C6:C7, C6:C12, C7:C8, C8:C9, C9:C11, C11:C12

C=C(C)[C@@H](CCOC)N=O

atom x y z
C1 -1.271 -1.174 1.482
C2 -0.407 -1.403 0.492
C3 0.800 -2.278 0.661
C4 -0.630 -0.765 -0.853
C5 0.548 0.090 -1.329
C6 0.857 1.210 -0.361
O7 -0.281 2.034 -0.257
C8 -0.088 3.065 0.683
N9 -0.770 -1.855 -1.870
O10 -1.707 -1.692 -2.611
H11 -1.132 -1.617 2.459
H12 -2.131 -0.535 1.337
H13 1.722 -1.700 0.570
H14 0.793 -2.753 1.639
H15 0.829 -3.052 -0.106
H16 -1.544 -0.174 -0.858
H17 0.296 0.514 -2.302
H18 1.434 -0.534 -1.458
H19 1.115 0.806 0.625
H20 1.714 1.791 -0.722
H21 0.753 3.705 0.400
H22 -0.997 3.659 0.704
H23 0.101 2.656 1.680

Bonds of each atom but hydrogen, with their lengths:
C1: C2 1.334, H11 1.082, H12 1.081
C2: C1 1.334, C3 1.500, C4 1.505
C3: C2 1.500, H13 1.092, H14 1.087, H15 1.090
C4: C2 1.505, C5 1.531, N9 1.497, H16 1.088
C5: C4 1.531, C6 1.512, H17 1.091, H18 1.091
C6: C5 1.512, O7 1.409, H19 1.096, H20 1.097
O7: C6 1.409, C8 1.408
C8: O7 1.408, H21 1.094, H22 1.086, H23 1.094
N9: C4 1.497, O10 1.206
O10: N9 1.206

Double bonds: C1=C2, N9=O10

C4 [C@@H]: H16, C5, N9 clockwise seen from C2

CS(=O)(=O)/C=N\C(=O)CCCO

atom x y z
C1 -2.052 -0.268 -2.149
S2 -2.004 0.825 -0.770
O3 -3.217 1.579 -0.714
O4 -1.544 0.086 0.374
C5 -0.695 1.998 -1.197
N6 0.534 1.785 -1.039
C7 1.067 0.543 -0.591
O8 1.146 -0.387 -1.355
C9 1.632 0.597 0.799
C10 2.047 -0.764 1.332
C11 0.865 -1.679 1.616
O12 -0.021 -1.115 2.569
H13 -1.082 -0.753 -2.232
H14 -2.300 0.304 -3.039
H15 -2.840 -0.985 -1.926
H16 -1.067 2.944 -1.582
H17 0.892 1.063 1.452
H18 2.480 1.285 0.760
H19 2.598 -0.612 2.261
H20 2.715 -1.253 0.622
H21 1.231 -2.616 2.032
H22 0.335 -1.909 0.690
H23 -0.722 -0.671 2.084

Bonds of each atom but hydrogen, with their lengths:
C1: S2 1.760, H13 1.088, H14 1.087, H15 1.088
S2: C1 1.760, O3 1.429, O4 1.438, C5 1.809
O3: S2 1.429
O4: S2 1.438
C5: S2 1.809, N6 1.257, H16 1.087
N6: C5 1.257, C7 1.424
C7: N6 1.424, O8 1.206, C9 1.501
O8: C7 1.206
C9: C7 1.501, C10 1.519, H17 1.091, H18 1.093
C10: C9 1.519, C11 1.522, H19 1.091, H20 1.091
C11: C10 1.522, O12 1.418, H21 1.089, H22 1.091
O12: C11 1.418, H23 0.961

Double bonds: S2=O3, S2=O4, C5=N6, C7=O8

C5=N6 Z: S2 and C7 on the same side

C[S@@](=O)CC#CN

atom x y z
C1 0.416 1.181 -1.591
S2 -1.159 1.373 -0.753
O3 -2.187 1.518 -1.810
C4 -1.285 -0.357 -0.178
C5 -0.256 -0.698 0.785
C6 0.630 -0.916 1.575
N7 1.645 -1.114 2.452
H8 0.654 2.146 -2.032
H9 1.178 0.892 -0.871
H10 0.297 0.432 -2.372
H11 -1.248 -0.979 -1.072
H12 -2.284 -0.429 0.249
H13 1.348 -1.170 3.413
H14 2.251 -1.880 2.209

Bonds of each atom but hydrogen, with their lengths:
C1: S2 1.794, H8 1.087, H9 1.087, H10 1.089
S2: C1 1.794, O3 1.482, C4 1.827
O3: S2 1.482
C4: S2 1.827, C5 1.450, H11 1.090, H12 1.089
C5: C4 1.450, C6 1.207
C6: C5 1.207, N7 1.356
N7: C6 1.356, H13 1.007, H14 1.006

Double bond: S2=O3
Triple bond: C5#C6

NC(=O)C(=O)CCC(=O)[C@@H]1CO1

atom x y z
N1 -1.469 -3.416 -0.142
C2 -1.861 -2.269 0.440
O3 -2.938 -2.065 0.963
C4 -0.779 -1.180 0.402
O5 0.315 -1.428 -0.056
C6 -1.167 0.154 0.969
C7 -0.065 1.172 0.776
C8 0.153 1.476 -0.688
O9 -0.695 1.274 -1.531
C10 1.467 2.061 -1.090
C11 2.701 1.353 -0.730
O12 2.311 2.536 -0.042
H13 -2.105 -4.190 -0.190
H14 -0.553 -3.470 -0.549
H15 -1.411 0.010 2.023
H16 -2.094 0.461 0.487
H17 -0.322 2.117 1.259
H18 0.871 0.847 1.226
H19 1.446 2.659 -1.992
H20 3.562 1.461 -1.376
H21 2.631 0.437 -0.158

Bonds of each atom but hydrogen, with their lengths:
N1: C2 1.345, H13 1.003, H14 1.004
C2: N1 1.345, O3 1.215, C4 1.536
O3: C2 1.215
C4: C2 1.536, O5 1.212, C6 1.501
O5: C4 1.212
C6: C4 1.501, C7 1.513, H15 1.091, H16 1.089
C7: C6 1.513, C8 1.511, H17 1.092, H18 1.088
C8: C7 1.511, O9 1.213, C10 1.493
O9: C8 1.213
C10: C8 1.493, C11 1.468, O12 1.427, H19 1.082
C11: C10 1.468, O12 1.423, H20 1.082, H21 1.082
O12: C10 1.427, C11 1.423

Double bonds: C2=O3, C4=O5, C8=O9